Computed reaction thermochemistry (gas phase, 298.15 K, ±3 kJ/mol)

| reaction | heat of reaction (kJ/mol) |
| --- | --- |
| O=CC(C=CCF)c1ccco1 + C#N -> N#CC(O)C(C=CCF)c1ccco1 | -59 |
| O=CC(C=CCl)CCO + C -> CCCO + O=CCC=CCl | 22 |
| O=CC(C=CCl)c1ccco1 + Cl -> O=CC(CC(Cl)Cl)c1ccco1 | -60 |
| O=CC(C=CO)CO -> C=C(C=O)C=CO + O | 11 |